Calculated positions (Å) and forces (eV/Å, ±0.009), a distorted molecule. Atoms in the order of the SMILES, hydrogens last

CO[C@H]1C=C[C@H](C(=O)O)C=C1

Energy above the relaxed shape: 1.202 eV

atom,x (Å),y (Å),z (Å),Fx (eV/Å),Fy (eV/Å),Fz (eV/Å)
C1,-1.256,2.008,-1.656,-0.002,0.013,0.003
O2,-1.654,0.699,-2.016,-0.004,-0.004,0.007
C3,-1.083,-0.324,-1.197,0.012,0.021,-0.017
C4,0.407,-0.371,-1.342,0.051,-0.003,0.008
C5,1.258,-0.313,-0.318,-0.072,0.071,0.022
C6,0.807,-0.191,1.111,0.200,0.501,-0.408
C7,1.407,-1.299,1.956,8.664,11.991,-9.826
O8,0.868,-2.002,2.532,-10.252,-12.993,10.659
O9,2.755,-1.279,1.901,1.432,0.396,-0.351
C10,-0.680,-0.151,1.263,0.063,-0.030,-0.032
C11,-1.519,-0.199,0.230,-0.029,-0.005,0.043
H12,-0.173,2.136,-1.735,-0.011,-0.006,0.003
H13,-1.747,2.679,-2.355,0.002,-0.007,0.004
H14,-1.565,2.257,-0.639,0.008,-0.003,-0.010
H15,-1.509,-1.238,-1.616,-0.017,-0.013,-0.011
H16,0.785,-0.444,-2.353,-0.009,-0.011,-0.014
H17,2.326,-0.350,-0.489,-0.007,-0.004,0.007
H18,1.239,0.732,1.519,-0.025,0.016,-0.039
H19,3.060,-2.007,2.456,0.014,0.058,-0.050
H20,-1.063,-0.090,2.273,-0.028,0.011,0.007
H21,-2.589,-0.152,0.398,0.009,0.002,-0.005

Bond to hydrogen, length, relaxed length, force on H away from its neighbour:
C1–H12 1.093 1.093 -0.012
C1–H13 1.086 1.086 -0.008
C1–H14 1.092 1.092 -0.012
C3–H15 1.092 1.092 0.022
C4–H16 1.082 1.082 0.011
C5–H17 1.082 1.082 -0.008
C6–H18 1.098 1.098 -0.011
O9–H19 0.965 0.965 -0.068
C10–H20 1.082 1.082 0.017
C11–H21 1.084 1.084 -0.010